Deprotonation enthalpies of CC(CC=O)C(C)(C)C, calculated (gas phase, 298.15 K, from a machine-learned potential, ±0.5 kcal/mol)

| ion formed | atom | deprotonation enthalpy (kcal/mol) |
| --- | --- | --- |
| CC([CH-]C=O)C(C)(C)C | C | 360.2 |